## Computed effects of one substituent (isolated molecules, 298.15 K, ±2 kJ/mol)

### Bond dissociation enthalpy

| substituent | molecule | product | bond dissociation enthalpy (kJ/mol) |
| --- | --- | --- | --- |
| methylthio | CSCOC(=O)NC[N+](=O)[O-] | CSCOC(=O)[N]C[N+](=O)[O-] + [H] | 466.4 |
| dimethylamino | CN(C)COC(=O)NC[N+](=O)[O-] | CN(C)COC(=O)[N]C[N+](=O)[O-] + [H] | 466.7 |
| ethyl | CCCOC(=O)NC[N+](=O)[O-] | CCCOC(=O)[N]C[N+](=O)[O-] + [H] | 466.9 |
| tert-butyl | CC(C)(C)COC(=O)NC[N+](=O)[O-] | CC(C)(C)COC(=O)[N]C[N+](=O)[O-] + [H] | 467.4 |
| acetamido | CC(=O)NCOC(=O)NC[N+](=O)[O-] | CC(=O)NCOC(=O)[N]C[N+](=O)[O-] + [H] | 468.0 |
| carbamoyl | NC(=O)COC(=O)NC[N+](=O)[O-] | NC(=O)COC(=O)[N]C[N+](=O)[O-] + [H] | 468.2 |
| hydroxymethyl | O=C(NC[N+](=O)[O-])OCCO | O=C([N]C[N+](=O)[O-])OCCO + [H] | 469.5 |
| mercapto | O=C(NC[N+](=O)[O-])OCS | O=C([N]C[N+](=O)[O-])OCS + [H] | 469.8 |
| fluoro | O=C(NC[N+](=O)[O-])OCF | O=C([N]C[N+](=O)[O-])OCF + [H] | 471.7 |
| chloro | O=C(NC[N+](=O)[O-])OCCl | O=C([N]C[N+](=O)[O-])OCCl + [H] | 471.8 |
| hydroxy | O=C(NC[N+](=O)[O-])OCO | O=C([N]C[N+](=O)[O-])OCO + [H] | 473.4 |
| nitro | O=C(NC[N+](=O)[O-])OC[N+](=O)[O-] | O=C([N]C[N+](=O)[O-])OC[N+](=O)[O-] + [H] | 473.7 |

### Deprotonation enthalpy

| substituent | molecule | product | deprotonation enthalpy (kJ/mol) |
| --- | --- | --- | --- |
| formyl | O=CCOC(=O)C(O)C=O | O=C[CH-]OC(=O)C(O)C=O | 1431.9 |
| nitro | O=CC(O)C(=O)OC[N+](=O)[O-] | O=CC(O)C(=O)O[CH-][N+](=O)[O-] | 1438.0 |
| acetyl | CC(=O)COC(=O)C(O)C=O | CC(=O)[CH-]OC(=O)C(O)C=O | 1446.0 |
| cyano | N#CCOC(=O)C(O)C=O | N#C[CH-]OC(=O)C(O)C=O | 1480.3 |
| methylsulfonyl | CS(=O)(=O)COC(=O)C(O)C=O | CS(=O)(=O)[CH-]OC(=O)C(O)C=O | 1482.7 |
| carboxy | O=CC(O)C(=O)OCC(=O)O | O=CC(O)C(=O)O[CH-]C(=O)O | 1483.5 |
| methoxycarbonyl | COC(=O)COC(=O)C(O)C=O | COC(=O)[CH-]OC(=O)C(O)C=O | 1499.2 |
| carbamoyl | NC(=O)COC(=O)C(O)C=O | NC(=O)[CH-]OC(=O)C(O)C=O | 1515.6 |